Calculated deprotonation enthalpies of C=CCNCS(C)(=O)=O (isolated molecules, 298.15 K, machine-learned potential, ±2 kJ/mol)

ion formed: atom; deprotonation enthalpy (kJ/mol)
C=CCNCS([CH2-])(=O)=O: C; 1515
C=CCN[CH-]S(C)(=O)=O: C; 1541